## Conformers of C=CC/C=C/c1ccc(N)cc1 (calculated, gas phase, atoms numbered as in the SMILES, hydrogens last, ±0.004 eV)

| conformer | shape | ΔE (eV) |
| --- | --- | --- |
| 1 | C1-C2-C3-C4 -118°; C2-C3-C4-C5 -117°; C4-C5-C6-C7 -4°; C8-C9-N10-H22 157° | 0.000 |
| 2 | C1-C2-C3-C4 11°; C2-C3-C4-C5 -115°; C4-C5-C6-C7 0°; C8-C9-N10-H22 -157° | 0.006 |
| 3 | C1-C2-C3-C4 -116°; C2-C3-C4-C5 11°; C4-C5-C6-C7 -168°; C8-C9-N10-H22 27° | 0.016 |
| 4 | C1-C2-C3-C4 122°; C2-C3-C4-C5 -119°; C4-C5-C6-C7 -8°; C8-C9-N10-H22 157° | 0.027 |